## Calculated conformers of CC(=O)NCNC(=O)[C@H](N)[C@@H]1CO1 (gas phase, atoms numbered as in the SMILES, hydrogens last, ±0.4 kJ/mol)

conformer	shape	energy above the lowest (kJ/mol)
1	C1-C2-N4-C5 173°; C2-N4-C5-N6 -74°; N4-C5-N6-C7 -65°; C5-N6-C7-O8 -6°; N6-C7-C9-N10 17°	0.00
2	C1-C2-N4-C5 -170°; C2-N4-C5-N6 77°; N4-C5-N6-C7 66°; C5-N6-C7-O8 6°; N6-C7-C9-N10 -17°	1.15
3	C1-C2-N4-C5 165°; C2-N4-C5-N6 -61°; N4-C5-N6-C7 -68°; C5-N6-C7-O8 -18°; N6-C7-C9-N10 5°	4.42
4	C1-C2-N4-C5 -166°; C2-N4-C5-N6 62°; N4-C5-N6-C7 72°; C5-N6-C7-O8 16°; N6-C7-C9-N10 -137°	7.34
5	C1-C2-N4-C5 173°; C2-N4-C5-N6 -69°; N4-C5-N6-C7 -74°; C5-N6-C7-O8 -4°; N6-C7-C9-N10 -138°	12.72